Bond strengths of CC(=O)C(C)CCCl (computed, isolated molecules, 298.15 K, machine-learned potential, ±1.9 kJ/mol)

| bond | radicals formed | bond dissociation enthalpy (kJ/mol) |
| --- | --- | --- |
| C-C | C[CH]C(C)=O + [CH2]CCl | 336.8 |
| C-C | CC(=O)[CH]CCCl + [CH3] | 342.1 |
| C-C | C[C]=O + C[CH]CCCl | 347.0 |
| C-C | [CH3] + CC([C]=O)CCCl | 355.6 |
| C-Cl | [CH2]CC(C)C(C)=O + [Cl] | 360.2 |
| C-H | C[C](CCCl)C(C)=O + [H] | 372.0 |
| C-C | [CH2]C(C)C(C)=O + [CH2]Cl | 378.4 |
| C-H | [CH2]C(=O)C(C)CCCl + [H] | 406.7 |
| C-H | CC(=O)C(C)C[CH]Cl + [H] | 409.2 |
| C-H | CC(=O)C(C)[CH]CCl + [H] | 418.3 |
| C-H | [CH2]C(CCCl)C(C)=O + [H] | 424.1 |